Computed forces (eV/Å, ±0.009) and positions (Å), distorted molecules. Atoms in the order of the SMILES, hydrogens last

# COC(=O)c1cc(C2CC2)[nH]n1

Energy above the relaxed shape: 0.387 eV

atom  Fx (eV/Å)  Fy (eV/Å)  Fz (eV/Å)  x (Å)   y (Å)   z (Å)
C1    -0.029     0.003      -0.037     0.008   -3.367  3.209
O2    0.021      -0.005     0.024      0.486   -2.222  2.498
C3    0.227      0.238      -0.072     -0.353  -1.771  1.562
O4    -0.110     -0.050     -0.019     -1.428  -2.267  1.321
C5    2.515      0.641      0.873      0.165   -0.593  0.842
C6    0.658      -0.368     0.701      -0.528  0.113   -0.163
C7    0.324      0.084      0.136      0.334   1.119   -0.540
C8    0.081      0.034      0.015      0.252   2.179   -1.555
C9    -0.017     0.016      0.015      -1.014  2.353   -2.342
C10   0.022      -0.010     -0.017     0.202   1.802   -3.019
N11   1.082      1.193      -0.420     1.442   0.954   0.230
N12   -4.687     -2.073     -0.882     1.487   -0.022  1.108
H13   0.019      -0.008     0.018      0.772   -3.591  3.943
H14   -0.001     0.006      0.014      -0.130  -4.204  2.528
H15   0.011      -0.002     0.002      -0.940  -3.144  3.693
H16   -0.019     -0.045     0.028      -1.514  -0.097  -0.531
H17   -0.020     -0.015     -0.005     0.798   3.083   -1.315
H18   -0.007     -0.010     0.007      -1.316  3.362   -2.577
H19   -0.005     -0.001     -0.010     -1.824  1.672   -2.127
H20   -0.001     -0.007     -0.005     0.216   0.746   -3.242
H21   -0.007     0.002      -0.003     0.731   2.433   -3.717
H22   -0.056     0.378      -0.363     2.276   1.512   0.217

# C[S@](=O)[C@@H]1C(=O)OC[C@@H]1c1ccc(N)cc1

Energy above the relaxed shape: 0.149 eV

atom  Fx (eV/Å)  Fy (eV/Å)  Fz (eV/Å)  x (Å)   y (Å)   z (Å)
C1    -0.344     0.497      -3.507     3.342   -1.016  1.484
S2    -0.016     0.013      -0.075     1.578   -0.938  1.183
O3    0.005      0.002      0.014      1.056   -2.317  1.359
C4    0.009      0.002      -0.005     1.685   -0.735  -0.618
C5    -0.011     -0.013     0.008      2.245   0.593   -1.104
O6    0.002      0.009      -0.002     3.086   1.280   -0.602
O7    0.009      0.012      -0.007     1.633   0.919   -2.262
C8    0.013      -0.023     0.003      0.659   -0.085  -2.614
C9    -0.007     0.011      -0.011     0.314   -0.807  -1.311
C10   0.016      0.017      0.000      -0.791  -0.138  -0.527
C11   -0.013     -0.006     0.004      -1.644  -0.913  0.258
C12   -0.005     -0.021     0.003      -2.650  -0.332  1.015
C13   0.015      0.028      -0.017     -2.830  1.051   1.014
N14   0.002      -0.016     0.000      -3.877  1.634   1.728
C15   -0.010     -0.012     0.012      -1.979  1.834   0.231
C16   0.002      -0.003     -0.007     -0.975  1.246   -0.525
H17   -0.020     -0.022     -0.060     3.795   -0.078  1.171
H18   -0.017     0.023      -0.067     3.750   -1.866  0.940
H19   0.403      -0.522     3.688      3.451   -1.155  2.469
H20   -0.008     0.011      0.014      2.339   -1.538  -0.974
H21   -0.005     0.003      -0.004     -0.189  0.428   -3.057
H22   -0.008     0.008      0.009      1.111   -0.757  -3.344
H23   -0.002     -0.014     -0.001     0.042   -1.842  -1.501
H24   0.002      0.005      0.000      -1.503  -1.985  0.296
H25   -0.001     -0.004     0.003      -3.302  -0.956  1.612
H26   0.001      0.003      0.001      -3.722  2.595   1.983
H27   -0.002     0.007      0.002      -4.194  1.092   2.513
H28   -0.003     0.007      -0.001     -2.105  2.908   0.213
H29   -0.007     -0.004     0.004      -0.331  1.886   -1.115

# C=C[C@H](CF)OC/C=C/CCl

Energy above the relaxed shape: 4.966 eV

atom  Fx (eV/Å)  Fy (eV/Å)  Fz (eV/Å)  x (Å)   y (Å)   z (Å)
C1    -1.871     -2.079     -0.514     2.293   2.009   -0.431
C2    4.167      2.504      -0.415     1.215   1.623   -1.222
C3    -0.369     -4.298     5.758      0.492   0.403   -1.195
C4    8.462      14.683     -5.370     0.585   -0.671  -2.241
F5    -4.964     -11.524    2.565      0.171   -1.741  -2.070
O6    -0.708     0.597      1.131      -0.876  0.663   -0.929
C7    0.801      2.947      -4.969     -1.223  1.175   0.480
C8    -0.449     -1.400     4.358      -1.323  0.059   1.332
C9    1.468      0.902      1.250      -1.316  -1.264  1.107
C10   -4.462     -3.945     -9.585     -1.230  -2.244  2.273
Cl11  2.462      -1.303     0.099      0.111   -3.217  2.356
H12   -0.094     0.005      0.204      2.848   2.904   -0.673
H13   -0.357     0.944      -0.874     2.628   1.335   0.406
H14   -0.423     0.251      0.037      1.064   2.252   -2.093
H15   -1.147     1.651      -1.241     0.976   -0.266  -0.275
H16   0.082      -1.386     0.084      0.176   -0.076  -3.126
H17   -3.162     -0.426     0.344      1.866   -0.627  -2.453
H18   1.227      -0.378     0.840      -2.225  1.647   0.208
H19   -1.736     -2.255     -0.169     -0.445  2.061   0.736
H20   0.214      -0.275     -1.196     -1.455  0.350   2.423
H21   -0.097     -0.699     -0.775     -1.093  -1.587  0.125
H22   2.820      1.995      1.146      -2.260  -3.040  1.964
H23   -1.866     3.486      7.294      -1.484  -1.873  3.088

# COc1ccc(CC(=O)C(=O)C[S@](C)=O)cc1

Energy above the relaxed shape: 4.742 eV

atom  Fx (eV/Å)  Fy (eV/Å)  Fz (eV/Å)  x (Å)   y (Å)   z (Å)
C1    -3.871     -8.076     -5.307     -3.319  1.541   2.188
O2    1.368      -1.249     -2.091     -2.969  1.880   0.883
C3    -2.612     1.357      2.095      -1.644  1.578   0.522
C4    -2.947     1.783      -5.477     -1.253  1.850   -0.727
C5    3.064      -1.842     1.500      0.007   1.732   -1.135
C6    -0.088     2.101      -4.791     0.992   1.191   -0.166
C7    6.519      1.018      -0.292     2.318   0.956   -0.640
C8    1.549      0.667      -1.298     2.754   -0.516  -0.550
O9    -1.908     0.808      -0.561     3.748   -0.997  -0.008
C10   -1.328     -5.111     1.856      1.958   -1.307  -1.571
O11   -0.113     1.732      -1.347     1.318   -0.903  -2.482
C12   2.706      4.949      5.265      1.714   -2.901  -1.208
S13   0.515      1.148      -0.875     0.475   -2.952  0.232
C14   -3.360     1.957      1.132      -0.816  -2.044  -0.635
O15   -0.124     -0.479     -0.481     0.980   -2.059  1.318
C16   -7.004     1.615      2.249      0.742   0.947   1.074
C17   2.882      -3.582     5.890      -0.693  1.295   1.390
H18   -2.265     0.157      0.205      -4.320  1.779   2.248
H19   5.895      6.902      7.376      -2.861  2.125   2.689
H20   -0.147     1.646      -0.780     -3.152  0.443   2.514
H21   1.325      -0.549     1.470      -2.049  2.183   -1.504
H22   -0.348     0.338      -0.121     0.379   1.810   -2.144
H23   -0.650     -0.996     1.026      2.543   1.352   -1.687
H24   -2.755     -0.941     -0.757     3.277   1.494   -0.070
H25   -0.468     -0.676     -1.028     2.624   -3.196  -0.642
H26   -1.224     -2.394     -3.334     1.281   -3.398  -1.946
H27   2.384      0.384      -1.769     -1.802  -2.188  0.082
H28   0.343      -0.263     0.443      -1.086  -2.445  -1.625
H29   0.380      -2.574     0.688      -0.721  -0.866  -0.795
H30   1.414      -0.763     1.420      1.348   0.562   1.805
H31   0.872      0.935      -2.308     -1.028  0.994   2.487

# OCc1nccc(OC(F)(F)F)n1

Energy above the relaxed shape: 0.338 eV

atom  Fx (eV/Å)  Fy (eV/Å)  Fz (eV/Å)  x (Å)   y (Å)   z (Å)
O1    -0.070     0.876      -0.198     0.340   -2.825  2.155
C2    1.266      -0.758     0.029      0.428   -1.415  1.941
C3    1.239      -0.577     2.734      0.038   -0.973  0.538
N4    -0.287     0.496      -0.584     -0.302  -1.933  -0.286
C5    -0.388     0.085      -0.823     -0.614  -1.491  -1.507
C6    0.571      -0.717     2.596      -0.617  -0.164  -1.904
C7    1.057      1.128      0.593      -0.234  0.694   -0.867
O8    -0.107     -0.022     -0.513     -0.182  2.021   -1.188
C9    -1.113     -2.274     1.553      0.240   3.003   -0.321
F10   0.183      1.543      -0.538     0.132   4.097   -0.971
F11   0.641      0.205      -0.773     -0.571  3.041   0.769
F12   0.112      0.289      -0.148     1.471   2.801   0.103
N13   -1.276     -0.208     -1.930     0.177   0.341   0.356
H14   -0.105     -0.315     -0.235     0.078   -3.173  1.301
H15   -0.931     -0.037     -0.247     1.493   -1.108  2.130
H16   -0.306     0.348      0.271      -0.192  -0.916  2.664
H17   -0.100     -0.503     -0.511     -0.907  -2.241  -2.202
H18   -0.386     0.437      -1.273     -0.858  0.175   -2.858

# N#CC/C=C\[C@H]1C[C@@H]1C(F)F

Energy above the relaxed shape: 4.972 eV

atom  Fx (eV/Å)  Fy (eV/Å)  Fz (eV/Å)  x (Å)   y (Å)   z (Å)
N1    -1.036     1.848      3.058      1.385   1.118   -2.202
C2    1.986      -3.431     -5.423     1.129   1.728   -1.208
C3    -3.618     1.856      1.608      0.962   2.436   -0.033
C4    6.022      -5.879     -1.523     -0.499  2.191   0.544
C5    -4.451     1.551      1.265      -0.911  0.955   0.800
C6    3.150      -0.787     3.530      -0.242  -0.278  0.607
C7    20.723     0.371      -11.594    -0.912  -1.608  1.273
C8    1.330      -1.751     1.026      -0.760  -1.313  -0.231
C9    -10.603    1.328      -7.867     0.377   -2.011  -0.988
F10   1.069      0.713      0.530      -0.261  -3.262  -1.400
F11   8.115      -1.951     5.250      1.428   -2.219  -0.499
H12   1.632      -0.844     1.313      1.654   2.249   0.710
H13   -0.021     0.424      -0.223     1.055   3.492   -0.231
H14   -4.344     6.061      1.070      -1.014  2.967   0.656
H15   2.725      0.048      -1.057     -2.052  0.890   1.211
H16   -2.950     -0.164     -0.791     0.952   -0.240  0.811
H17   -16.803    -0.434     9.821      -1.614  -1.653  1.709
H18   -1.794     1.382      -0.059     -0.058  -2.340  1.558
H19   -0.650     0.109      -1.228     -1.678  -1.129  -0.703
H20   -0.481     -0.450     1.294      0.538   -1.487  -1.998